**Computed electron affinities of radicals (isolated molecules, 298.15 K, machine-learned potential, ±3 kJ/mol)**

radical: anion; electron affinity (kJ/mol)
- C[Si](C)(C)[CH]C(=O)c1ccncc1: C[Si](C)(C)[CH-]C(=O)c1ccncc1; 260
- C[Si](C)(C)[CH]C(=O)c1cnc[nH]1: C[Si](C)(C)[CH-]C(=O)c1cnc[nH]1; 250
- C[Si](C)(C)CC(=O)C1=CN=C[N]1: C[Si](C)(C)CC(=O)c1cnc[n-]1; 319
- C[Si](C)(C)[CH]C(=O)c1n[nH]c(NCSC2CCCCC2)n1: C[Si](C)(C)[CH-]C(=O)c1n[nH]c(NCSC2CCCCC2)n1; 211
- C[Si](C)(C)CC(=O)C1=N[N]C(NCSC2CCCCC2)=N1: C[Si](C)(C)CC(=O)c1n[n-]c(NCSC2CCCCC2)n1; 323
- C[Si](C)(C)CC(=O)c1n[nH]c([N]CSC2CCCCC2)n1: C[Si](C)(C)CC(=O)c1n[nH]c([N-]CSC2CCCCC2)n1; 280
- C[Si](C)(C)C[C](C(=O)c1cnncn1)c1ccccc1: C[Si](C)(C)C[C-](C(=O)c1cnncn1)c1ccccc1; 241
- C[Si](C)(C)CN(O)c1cc([N]OC(=O)O)[nH]n1: C[Si](C)(C)CN(O)c1cc([N-]OC(=O)O)[nH]n1; 264
- C[Si](C)(C)CN(O)C1=N[N]C(NOC(=O)O)=C1: C[Si](C)(C)CN(O)c1cc(NOC(=O)O)[n-]n1; 266
- C[Si](C)(C)COC(=O)[C]1CCNCN(C#N)C1: C[Si](C)(C)COC(=O)[C-]1CCNCN(C#N)C1; 207
- C[Si](C)(C)COC1=CN=N[N]1: C[Si](C)(C)COc1cnn[n-]1; 283